Calculated conformers of COC(=O)[C@H]1CC[C@H]2CCC[C@H]21 (isolated molecules, atoms numbered as in the SMILES, hydrogens last, machine-learned potential, ±0.1 kcal/mol)

{"conformer": "1", "shape": "C1-O2-C3-O4 -1°; O2-C3-C5-C6 172°", "relative_energy_kcal_per_mol": 0.00}
{"conformer": "2", "shape": "C1-O2-C3-O4 1°; O2-C3-C5-C6 -13°", "relative_energy_kcal_per_mol": 1.06}
{"conformer": "3", "shape": "C1-O2-C3-O4 0°; O2-C3-C5-C6 28°", "relative_energy_kcal_per_mol": 2.40}